Bond lengths and angles of c1cc2nnc(CC[C@H]3CCCNC3)cc2cn1 (calculated, gas phase, atoms numbered as in the SMILES, hydrogens last)

bond: length (Å)
C1:C2: 1.368
C2:C3: 1.412
C3:N4: 1.365
N4:N5: 1.298
N5:C6: 1.369
C6-C7: 1.500
C7-C8: 1.532
C8-C9: 1.524
C9-C10: 1.527
C10-C11: 1.526
C11-C12: 1.526
C12-N13: 1.459
N13-C14: 1.457
C6:C15: 1.373
C15:C16: 1.402
C16:C17: 1.421
C17:N18: 1.308
N18:C1: 1.366
C16:C3: 1.404
C14-C9: 1.530

angle: value (degrees)
C2-C1-N18: 124.0
C1-C2-C3: 118.4
C2-C3-N4: 119.1
C2-C3-C16: 118.4
N4-C3-C16: 122.5
C3-N4-N5: 119.3
N4-N5-C6: 121.4
N5-C6-C7: 114.6
N5-C6-C15: 122.0
C7-C6-C15: 123.3
C6-C7-C8: 112.2
C7-C8-C9: 114.6
C8-C9-C10: 113.3
C8-C9-C14: 110.0